A distorted molecule: calculated positions (Å) and forces (eV/Å, ±0.009); atoms in the order of the SMILES, hydrogens last

Cc1ccc([C@H]2COC(=O)[C@@H]2CO)cc1

Energy above the relaxed shape: 2.672 eV

29
positions, forces
C -3.928 -0.483 -2.209 -1.473 1.570 4.844
C -2.703 -0.185 -1.349 -0.807 0.613 -1.060
C -1.999 1.030 -1.576 1.161 -1.923 0.294
C -0.707 1.208 -0.922 -3.563 5.405 -3.629
C -0.359 0.504 0.124 -0.352 -5.061 0.580
C 0.891 0.596 0.839 0.218 7.481 0.321
C 0.709 0.926 2.346 -0.842 -2.749 -0.238
O 1.949 0.651 2.923 1.365 -0.193 -0.204
C 2.734 -0.093 2.031 -6.279 2.680 0.496
O 3.768 -0.427 2.325 6.906 -2.243 1.597
C 1.971 -0.328 0.802 0.830 -2.136 -1.431
C 2.868 -0.340 -0.415 1.510 -2.086 1.178
O 3.846 -1.469 -0.345 -2.374 1.463 -1.776
C -1.105 -0.687 0.274 -1.284 -2.361 1.666
C -2.299 -1.106 -0.362 4.690 7.091 -1.620
H -3.769 -1.084 -2.995 0.775 -1.837 -2.989
H -4.706 -0.984 -1.564 0.805 0.126 -0.522
H -4.422 0.443 -2.424 -0.052 0.485 -0.823
H -2.355 1.708 -2.376 0.428 -0.437 0.710
H -0.295 2.231 -1.151 0.293 -1.317 0.248
H 1.325 1.635 0.422 -0.508 -1.803 0.737
H 0.401 1.908 2.603 -0.329 0.799 -0.078
H 0.007 0.153 2.753 0.081 0.856 -0.132
H 1.518 -1.293 0.849 0.041 -1.265 0.316
H 2.320 -0.452 -1.290 -1.097 -0.677 -1.488
H 3.362 0.579 -0.538 0.990 1.301 0.214
H 4.281 -1.332 0.465 0.992 0.166 1.639
H -0.797 -1.423 1.028 0.307 0.469 0.010
H -2.789 -1.916 -0.141 -2.432 -4.414 1.142